# Conformers, computed (isolated molecules, atoms numbered as in the SMILES, hydrogens last, from a machine-learned potential, ±0.1 kcal/mol)

## O=C1N[C@H](O)[C@@H]1CF

conformer	shape	relative energy (kcal/mol)
1	N3-C4-O5-H11 -56°; C4-C6-C7-F8 -52°	0.00
2	N3-C4-O5-H11 -173°; C4-C6-C7-F8 70°	2.32
3	N3-C4-O5-H11 -48°; C4-C6-C7-F8 80°	2.96
4	N3-C4-O5-H11 91°; C4-C6-C7-F8 179°	5.14

## CC[C@H](C)CCC1CC1

conformer	shape	relative energy (kcal/mol)
1	C1-C2-C3-C4 -63°; C2-C3-C5-C6 -173°; C3-C5-C6-C7 175°; C5-C6-C7-C8 -84°	0.00
2	C1-C2-C3-C4 -174°; C2-C3-C5-C6 -177°; C3-C5-C6-C7 173°; C5-C6-C7-C8 83°	0.03
3	C1-C2-C3-C4 -63°; C2-C3-C5-C6 -66°; C3-C5-C6-C7 -176°; C5-C6-C7-C8 -85°	0.07
4	C1-C2-C3-C4 -173°; C2-C3-C5-C6 179°; C3-C5-C6-C7 60°; C5-C6-C7-C8 148°	0.16
5	C1-C2-C3-C4 -178°; C2-C3-C5-C6 58°; C3-C5-C6-C7 179°; C5-C6-C7-C8 -84°	0.25

## O=C(Cc1ccncc1)NC[SiH3]

conformer	shape	relative energy (kcal/mol)
1	O1-C2-C3-C4 180°; C2-C3-C4-C5 -85°; O1-C2-N10-C11 -3°; C2-N10-C11-Si12 -104°	0.00
2	O1-C2-C3-C4 92°; C2-C3-C4-C5 124°; O1-C2-N10-C11 -8°; C2-N10-C11-Si12 -88°	0.59
3	O1-C2-C3-C4 -120°; C2-C3-C4-C5 -117°; O1-C2-N10-C11 9°; C2-N10-C11-Si12 92°	0.63
4	O1-C2-C3-C4 83°; C2-C3-C4-C5 -59°; O1-C2-N10-C11 -7°; C2-N10-C11-Si12 -102°	0.64
5	O1-C2-C3-C4 85°; C2-C3-C4-C5 -58°; O1-C2-N10-C11 -5°; C2-N10-C11-Si12 143°	0.87

## CO[C@H](CSC)N=O

conformer	shape	relative energy (kcal/mol)
1	C1-O2-C3-C4 -162°; O2-C3-C4-S5 70°; C3-C4-S5-C6 -82°; O2-C3-N7-O8 2°	0.00
2	C1-O2-C3-C4 -172°; O2-C3-C4-S5 67°; C3-C4-S5-C6 -83°; O2-C3-N7-O8 -165°	0.19
3	C1-O2-C3-C4 -163°; O2-C3-C4-S5 -65°; C3-C4-S5-C6 78°; O2-C3-N7-O8 1°	0.82
4	C1-O2-C3-C4 -163°; O2-C3-C4-S5 168°; C3-C4-S5-C6 85°; O2-C3-N7-O8 1°	1.00
5	C1-O2-C3-C4 -175°; O2-C3-C4-S5 176°; C3-C4-S5-C6 -69°; O2-C3-N7-O8 -141°	1.13